**Electron affinities of radicals (calculated, isolated molecules, 298.15 K, from a machine-learned potential, ±0.4 kcal/mol)**

| radical | anion | electron affinity (kcal/mol) |
| --- | --- | --- |
| [NH]C=CCS | [NH-]C=CCS | 36.4 |
| NC=CC[S] | NC=CC[S-] | 48.7 |